Effects of one substituent (calculated, isolated molecules, 298.15 K, from a machine-learned potential, ±0.5 kcal/mol)

**Bond dissociation enthalpy**

substituent: molecule, product, bond dissociation enthalpy (kcal/mol)
ethynyl: C#CCC(N)CC#C, C#C[CH2] + C#CC[CH]N, 73.4
amino: C#CCC(N)CN, C#CC[CH]N + [CH2]N, 77.3
acetamido: C#CCC(N)CNC(C)=O, C#CC[CH]N + [CH2]NC(C)=O, 79.1
cyclopropyl: C#CCC(N)CC1CC1, C#CC[CH]N + [CH2]C1CC1, 80.7
carboxy: C#CCC(N)CC(=O)O, C#CC[CH]N + [CH2]C(=O)O, 81.0
methyl: C#CCC(N)CC, C#CC[CH]N + [CH2]C, 82.9
isopropyl: C#CCC(N)CC(C)C, C#CC[CH]N + [CH2]C(C)C, 83.1
H: C#CCC(C)N, C#CC[CH]N + [CH3], 84.1

substituent: molecule, product, bond dissociation enthalpy (kcal/mol)
4-pyridyl: CSCC#Cc1ccncc1, CS[CH]C#Cc1ccncc1 + [H], 79.6
chloromethyl: CSCC#CCCl, CS[CH]C#CCCl + [H], 81.7
aminomethyl: CSCC#CCN, CS[CH]C#CCN + [H], 82.1
H: C#CCSC, C#C[CH]SC + [H], 82.3
ethyl: CCC#CCSC, CCC#C[CH]SC + [H], 82.4
silyl: CSCC#C[SiH3], CS[CH]C#C[SiH3] + [H], 82.8
methoxymethyl: COCC#CCSC, COCC#C[CH]SC + [H], 83.6
propargyl: C#CCC#CCSC, C#CCC#C[CH]SC + [H], 84.0

**Deprotonation enthalpy**

substituent: molecule, product, deprotonation enthalpy (kcal/mol)
nitro: O=[N+]([O-])CNc1cccc([N+](=O)[O-])c1, O=[N+]([O-])[CH-]Nc1cccc([N+](=O)[O-])c1, 340.0
formyl: O=CCNc1cccc([N+](=O)[O-])c1, O=C[CH-]Nc1cccc([N+](=O)[O-])c1, 343.7
acetyl: CC(=O)CNc1cccc([N+](=O)[O-])c1, CC(=O)[CH-]Nc1cccc([N+](=O)[O-])c1, 346.7
carboxy: O=C(O)CNc1cccc([N+](=O)[O-])c1, O=C(O)[CH-]Nc1cccc([N+](=O)[O-])c1, 350.3
methylsulfonyl: CS(=O)(=O)CNc1cccc([N+](=O)[O-])c1, CS(=O)(=O)[CH-]Nc1cccc([N+](=O)[O-])c1, 350.9
cyano: N#CCNc1cccc([N+](=O)[O-])c1, N#C[CH-]Nc1cccc([N+](=O)[O-])c1, 353.4
methoxycarbonyl: COC(=O)CNc1cccc([N+](=O)[O-])c1, COC(=O)[CH-]Nc1cccc([N+](=O)[O-])c1, 353.5
carbamoyl: NC(=O)CNc1cccc([N+](=O)[O-])c1, NC(=O)[CH-]Nc1cccc([N+](=O)[O-])c1, 356.1